## Acidities (computed, gas phase, 298.15 K, from a machine-learned potential, ±0.5 kcal/mol)

### OB(O)CBc1ccncc1

ion formed,atom,deprotonation enthalpy (kcal/mol)
[O-]B(O)CBc1ccncc1,O,344.6

### OBCC1CO1

ion formed,atom,deprotonation enthalpy (kcal/mol)
[O-]BCC1CO1,O,352.2

### SBCC1CC1

ion formed,atom,deprotonation enthalpy (kcal/mol)
[S-]BCC1CC1,S,340.3

### C#CCC1C=CC2=CC=CC21

ion formed,atom,deprotonation enthalpy (kcal/mol)
[C-]#CCC1C=CC2=CC=CC21,C,376.1